Computed electron affinities of radicals (gas phase, 298.15 K, ±0.018 eV)

{"radical": "N#C[CH]CCO", "anion": "N#C[CH-]CCO", "electron_affinity_ev": 1.818}
{"radical": "N#CCCC[O]", "anion": "N#CCCC[O-]", "electron_affinity_ev": 2.403}